Heats of reaction (calculated, isolated molecules, 298.15 K, ±0.03 eV)

reaction: type; heat of reaction (eV); Gibbs energy of reaction (eV)
C=COC(C=CC(C)C)CO ⇌ C=COC(C=O)C=CC(C)C + [H][H]: loss of hydrogen from the alcohol; 0.869; 0.466
C=COC(C=CC(C)C)CO + C ⇌ C=COC(C=CCC)CO + CC: exchange of groups with methane; 0.176; 0.114
C=COC(C=CC(C)C)CO + O ⇌ CC(C)C=CC(CO)OCCO: addition of water to the C=C bond; -0.156; 0.314
C=COC(C=CC(C)C)CO ⇌ C=COC(=C)C=CC(C)C + O: loss of water; 0.170; -0.345